Bond lengths and angles (calculated, isolated molecules, atoms numbered as in the SMILES, hydrogens last)

**C1C[C@H](C2CC2)CO1**

bond: length (Å)
C1-C2: 1.518
C2-C3: 1.527
C3-C4: 1.500
C4-C5: 1.503
C5-C6: 1.505
C3-C7: 1.528
C7-O8: 1.427
O8-C1: 1.428
C6-C4: 1.501

angle: value (degrees)
C2-C1-O8: 105.8
C1-C2-C3: 101.5
C2-C3-C4: 115.3
C2-C3-C7: 101.2
C4-C3-C7: 113.8
C3-C4-C5: 119.4
C3-C4-C6: 119.5
C5-C4-C6: 60.1
C4-C5-C6: 59.9
C5-C6-C4: 60.0
C3-C7-O8: 107.0
C7-O8-C1: 109.5

**CC[C@H](O)/C=C\N**

bond: length (Å)
C1-C2: 1.520
C2-C3: 1.520
C3-O4: 1.441
C3-C5: 1.500
C5=C6: 1.342
C6-N7: 1.383

angle: value (degrees)
C1-C2-C3: 112.9
C2-C3-O4: 111.0
C2-C3-C5: 112.1
O4-C3-C5: 111.4
C3-C5-C6: 122.3
C5-C6-N7: 124.5

**CSCC(=O)Nc1cccc(CN)c1**

bond: length (Å)
C1-S2: 1.802
S2-C3: 1.800
C3-C4: 1.527
C4=O5: 1.217
C4-N6: 1.357
N6-C7: 1.406
C7:C8: 1.395
C8:C9: 1.391
C9:C10: 1.389
C10:C11: 1.394
C11-C12: 1.508
C12-N13: 1.461
C11:C14: 1.389
C14:C7: 1.396

angle: value (degrees)
C1-S2-C3: 98.8
S2-C3-C4: 117.4
C3-C4-O5: 119.6
C3-C4-N6: 114.8
O5-C4-N6: 125.6
C4-N6-C7: 128.8
N6-C7-C8: 123.3
N6-C7-C14: 116.5
C8-C7-C14: 120.2
C7-C8-C9: 118.6
C8-C9-C10: 121.3
C9-C10-C11: 120.0
C10-C11-C12: 120.4
C10-C11-C14: 119.1